Reaction energies, computed (isolated molecules, 298.15 K, ±0.6 kcal/mol)

{"reaction": "CN=C([SiH3])Cc1ccncc1 + chlorine, ClCl → CN=C([SiH3])Cc1ccnc(Cl)c1 + hydrogen chloride, Cl", "delta_h_kcal_per_mol": -31.0, "delta_g_kcal_per_mol": -30.2, "log10_k": 22.1}
{"reaction": "CN=C([SiH3])Cc1ccncc1 + methane, C → CCc1ccncc1 + CN=C[SiH3]", "delta_h_kcal_per_mol": 8.1, "delta_g_kcal_per_mol": 5.6, "log10_k": -4.1}
{"reaction": "CN=C([SiH3])Cc1ccncc1 + nitric acid, O[N+](=O)[O-] → CN=C([SiH3])Cc1ccncc1[N+](=O)[O-] + water, O", "delta_h_kcal_per_mol": -27.6, "delta_g_kcal_per_mol": -25.6, "log10_k": 18.7}
{"reaction": "CN=C([SiH3])Cc1ccncc1 + chlorine, ClCl → CN=C([SiH3])Cc1ccncc1Cl + hydrogen chloride, Cl", "delta_h_kcal_per_mol": -28.5, "delta_g_kcal_per_mol": -27.7, "log10_k": 20.3}
{"reaction": "CN=CCB(O)O + chlorine, ClCl → CN=CC(Cl)B(O)O + hydrogen chloride, Cl", "delta_h_kcal_per_mol": -24.8, "delta_g_kcal_per_mol": -24.2, "log10_k": 17.8}
{"reaction": "CN=CCB(O)O + methane, C → CB(O)O + CC=NC", "delta_h_kcal_per_mol": 7.0, "delta_g_kcal_per_mol": 4.0, "log10_k": -2.9}
{"reaction": "CN=CCB(O)O + hydrogen, [H][H] → CNCCB(O)O", "delta_h_kcal_per_mol": -18.1, "delta_g_kcal_per_mol": -8.9, "log10_k": 6.5}
{"reaction": "CN=CCB(O)O + chlorine, ClCl → OB(O)CC=NCCl + hydrogen chloride, Cl", "delta_h_kcal_per_mol": -29.6, "delta_g_kcal_per_mol": -28.9, "log10_k": 21.2}
{"reaction": "CN=CCC(=O)OC + water, O → CN=CCC(=O)O + methanol, CO", "delta_h_kcal_per_mol": 4.9, "delta_g_kcal_per_mol": 3.7, "log10_k": -2.7}
{"reaction": "CN=CCC(=O)OC + methane, C → C=NC + CCC(=O)OC", "delta_h_kcal_per_mol": 6.7, "delta_g_kcal_per_mol": 4.9, "log10_k": -3.6}
{"reaction": "CN=CCC(=O)OC + methane, C → CC=NC + methyl acetate, COC(C)=O", "delta_h_kcal_per_mol": 1.0, "delta_g_kcal_per_mol": -1.4, "log10_k": 1.0}
{"reaction": "CN=CCC(=O)OC + chlorine, ClCl → CN=CC(Cl)C(=O)OC + hydrogen chloride, Cl", "delta_h_kcal_per_mol": -24.8, "delta_g_kcal_per_mol": -24.2, "log10_k": 17.8}
{"reaction": "CN=CCC(F)(F)F + chlorine, ClCl → CN=CC(Cl)C(F)(F)F + hydrogen chloride, Cl", "delta_h_kcal_per_mol": -23.9, "delta_g_kcal_per_mol": -23.2, "log10_k": 17.0}
{"reaction": "CN=CCC(F)(F)F + methane, C → CC(F)(F)F + CC=NC", "delta_h_kcal_per_mol": -0.4, "delta_g_kcal_per_mol": -1.5, "log10_k": 1.1}
{"reaction": "CN=CCC(F)(F)F + methane, C → C=NC + CCC(F)(F)F", "delta_h_kcal_per_mol": 5.6, "delta_g_kcal_per_mol": 4.1, "log10_k": -3.0}
{"reaction": "CN=CCC(F)(F)F + hydrogen, [H][H] → CNCCC(F)(F)F", "delta_h_kcal_per_mol": -20.8, "delta_g_kcal_per_mol": -11.7, "log10_k": 8.6}
{"reaction": "CN=CCC(F)F + methane, C → CC(F)F + CC=NC", "delta_h_kcal_per_mol": 0.6, "delta_g_kcal_per_mol": -1.1, "log10_k": 0.8}
{"reaction": "CN=CCC(F)F + methane, C → CCC=NC + FCF", "delta_h_kcal_per_mol": 8.6, "delta_g_kcal_per_mol": 7.0, "log10_k": -5.2}
{"reaction": "CN=CCC(F)F + hydrogen, [H][H] → CNCCC(F)F", "delta_h_kcal_per_mol": -20.9, "delta_g_kcal_per_mol": -11.9, "log10_k": 8.7}
{"reaction": "CN=CCC(F)F + chlorine, ClCl → CN=CC(Cl)C(F)F + hydrogen chloride, Cl", "delta_h_kcal_per_mol": -25.1, "delta_g_kcal_per_mol": -24.5, "log10_k": 17.9}
{"reaction": "CN=CCC(N)=O + methane, C → acetamide, CC(N)=O + CC=NC", "delta_h_kcal_per_mol": 3.5, "delta_g_kcal_per_mol": 0.0, "log10_k": -0.0}
{"reaction": "CN=CCC(N)=O + water, O → CN=CCC(=O)O + ammonia, N", "delta_h_kcal_per_mol": 2.9, "delta_g_kcal_per_mol": 2.4, "log10_k": -1.8}
{"reaction": "CN=CCC(N)=O + hydrogen, [H][H] → CNCCC(N)=O", "delta_h_kcal_per_mol": -20.7, "delta_g_kcal_per_mol": -11.7, "log10_k": 8.6}
{"reaction": "CN=CCC(N)=O + chlorine, ClCl → CN=CC(Cl)C(N)=O + hydrogen chloride, Cl", "delta_h_kcal_per_mol": -25.1, "delta_g_kcal_per_mol": -24.8, "log10_k": 18.2}
{"reaction": "CN=CCC1CO1 + hydrogen, [H][H] → CNCCC1CO1", "delta_h_kcal_per_mol": -20.3, "delta_g_kcal_per_mol": -11.1, "log10_k": 8.1}
{"reaction": "CN=CCC1CO1 + chlorine, ClCl → CN=CCC1OC1Cl + hydrogen chloride, Cl", "delta_h_kcal_per_mol": -31.2, "delta_g_kcal_per_mol": -30.2, "log10_k": 22.1}
{"reaction": "CN=CCC1CO1 + water, O → CN=CCC(O)CO", "delta_h_kcal_per_mol": -26.3, "delta_g_kcal_per_mol": -14.7, "log10_k": 10.8}
{"reaction": "CN=CCC1CO1 + methane, C → C=NC + ethyloxirane, CCC1CO1", "delta_h_kcal_per_mol": 7.5, "delta_g_kcal_per_mol": 6.0, "log10_k": -4.4}
{"reaction": "CN=CCC=O + chlorine, ClCl → O=CCC=NCCl + hydrogen chloride, Cl", "delta_h_kcal_per_mol": -27.7, "delta_g_kcal_per_mol": -27.2, "log10_k": 19.9}
{"reaction": "CN=CCC=O + hydrogen peroxide, OO → CN=CCC(=O)O + water, O", "delta_h_kcal_per_mol": -88.7, "delta_g_kcal_per_mol": -87.4, "log10_k": 64.0}
{"reaction": "CN=CCC=O + hydrogen, [H][H] → CNCCC=O", "delta_h_kcal_per_mol": -21.7, "delta_g_kcal_per_mol": -12.4, "log10_k": 9.1}
{"reaction": "CN=CCC=O + methane, C → formaldehyde, C=O + CCC=NC", "delta_h_kcal_per_mol": 9.7, "delta_g_kcal_per_mol": 8.7, "log10_k": -6.4}
{"reaction": "CN=CCCC#N + hydrogen, [H][H] → CNCCCC#N", "delta_h_kcal_per_mol": -19.6, "delta_g_kcal_per_mol": -10.7, "log10_k": 7.8}
{"reaction": "CN=CCCC#N + chlorine, ClCl → CN=CC(Cl)CC#N + hydrogen chloride, Cl", "delta_h_kcal_per_mol": -26.9, "delta_g_kcal_per_mol": -26.3, "log10_k": 19.3}
{"reaction": "CN=CCCC#N + chlorine, ClCl → N#CCCC=NCCl + hydrogen chloride, Cl", "delta_h_kcal_per_mol": -27.3, "delta_g_kcal_per_mol": -27.0, "log10_k": 19.8}
{"reaction": "CN=CCCC#N + methane, C → hydrogen cyanide, C#N + CCCC=NC", "delta_h_kcal_per_mol": 11.0, "delta_g_kcal_per_mol": 10.3, "log10_k": -7.6}
{"reaction": "CN=CCCC(=O)O + methane, C → acetic acid, CC(=O)O + CCC=NC", "delta_h_kcal_per_mol": 3.7, "delta_g_kcal_per_mol": 0.1, "log10_k": -0.1}
{"reaction": "CN=CCCC(=O)O + chlorine, ClCl → CN=CCC(Cl)C(=O)O + hydrogen chloride, Cl", "delta_h_kcal_per_mol": -26.3, "delta_g_kcal_per_mol": -26.3, "log10_k": 19.3}
{"reaction": "CN=CCCC(=O)O + methane, C → CCCC=NC + formic acid, O=CO", "delta_h_kcal_per_mol": 11.0, "delta_g_kcal_per_mol": 8.0, "log10_k": -5.9}
{"reaction": "CN=CCCC(=O)O + methanol, CO → CN=CCCC(=O)OC + water, O", "delta_h_kcal_per_mol": -4.5, "delta_g_kcal_per_mol": -4.4, "log10_k": 3.2}
{"reaction": "CN=CCCC(C)=O + water, O → CN=CCCC(C)(O)O", "delta_h_kcal_per_mol": -6.9, "delta_g_kcal_per_mol": 5.8, "log10_k": -4.3}
{"reaction": "CN=CCCC(C)=O + chlorine, ClCl → CN=CCCC(=O)CCl + hydrogen chloride, Cl", "delta_h_kcal_per_mol": -25.7, "delta_g_kcal_per_mol": -25.0, "log10_k": 18.3}
{"reaction": "CN=CCCC(C)=O + chlorine, ClCl → CC(=O)CCC=NCCl + hydrogen chloride, Cl", "delta_h_kcal_per_mol": -28.3, "delta_g_kcal_per_mol": -27.7, "log10_k": 20.3}
{"reaction": "CN=CCCC(C)=O + methanol, CO → CN=CCCC(C)(O)OC", "delta_h_kcal_per_mol": -6.6, "delta_g_kcal_per_mol": 6.7, "log10_k": -4.9}
{"reaction": "CN=CCCN + methane, C → CCC=NC + methylamine, CN", "delta_h_kcal_per_mol": 6.2, "delta_g_kcal_per_mol": 3.6, "log10_k": -2.6}
{"reaction": "CN=CCCN + methane, C → CC=NC + ethylamine, CCN", "delta_h_kcal_per_mol": 3.8, "delta_g_kcal_per_mol": 1.3, "log10_k": -1.0}
{"reaction": "CN=CCCN + hydrogen, [H][H] → CNCCCN", "delta_h_kcal_per_mol": -18.5, "delta_g_kcal_per_mol": -9.8, "log10_k": 7.2}
{"reaction": "CN=CCCN + chlorine, ClCl → CN=CCC(N)Cl + hydrogen chloride, Cl", "delta_h_kcal_per_mol": -34.8, "delta_g_kcal_per_mol": -34.5, "log10_k": 25.3}